Calculated isomers (isolated molecules, 298.15 K):

**C13H19N3OS (±1.2 kJ/mol)**

isomer,ΔH relative to the lowest isomer listed (kJ/mol)
CC(=O)N[C@H]1CNCC[C@H](Sc2ccncc2)C1,0.0
CC(=O)N[C@H]1CNCC[C@@H](Sc2ccncc2)C1,1.6

**C15H19N3O4S (±4 kJ/mol)**

isomer,ΔH relative to the lowest isomer listed (kJ/mol)
CC(=O)[C@@H]1C[C@H]2C[C@](O)(NC(=O)c3cc(C(N)=O)sn3)C[C@H]2C1,0.0
CS(=O)(=O)[C@]12CC[C@@H](C(=O)c3cccnc3)N(C=O)[C@H]1CCN2,162.7
CO[C@]1(C)C[C@@H](NS(=O)(=O)c2ccc3cccnc3c2)OCN1,189.6
COc1nscc1C(=O)c1cc(CO[C@H]2CCCNCC2)on1,410.8

**C14H20N8S (±1.4 kJ/mol)**

isomer,ΔH relative to the lowest isomer listed (kJ/mol)
CN[C@H](Nc1cnc(/N=N/c2nccs2)cn1)C1CCNCC1,0.0
CN[C@H](Nc1cnc(/N=N\c2nccs2)cn1)C1CCNCC1,32.8